## Reaction thermochemistry, computed (isolated molecules, 298.15 K, machine-learned potential, ±0.6 kcal/mol)

| reaction | type | reaction enthalpy (kcal/mol) | Gibbs energy of reaction (kcal/mol) |
| --- | --- | --- | --- |
| Cc1cscc1CO + methane (C) ⇌ methanol (CO) + Cc1cscc1C | exchange of groups with methane | 4.9 | 3.3 |
| Cc1cscc1CO + chlorine (ClCl) ⇌ OCc1cscc1CCl + hydrogen chloride (Cl) | chlorination of a saturated carbon | -27.5 | -26.6 |
| Cc1cscc1CO ⇌ Cc1cscc1C=O + hydrogen ([H][H]) | loss of hydrogen from the alcohol | 14.1 | 5.9 |
| Cc1cscc1CO + chlorine (ClCl) ⇌ Cc1cscc1C(O)Cl + hydrogen chloride (Cl) | chlorination of a saturated carbon | -32.2 | -31.3 |
| Cc1cscc1F + nitric acid (O[N+](=O)[O-]) ⇌ Cc1c(F)csc1[N+](=O)[O-] + water (O) | nitration of the aromatic ring with nitric acid | -26.0 | -24.5 |
| Cc1cscc1F + nitric acid (O[N+](=O)[O-]) ⇌ Cc1csc([N+](=O)[O-])c1F + water (O) | nitration of the aromatic ring with nitric acid | -22.7 | -21.5 |
| Cc1cscc1F + chlorine (ClCl) ⇌ Fc1cscc1CCl + hydrogen chloride (Cl) | chlorination of a saturated carbon | -25.9 | -25.3 |
| Cc1cscc1F + chlorine (ClCl) ⇌ Cc1csc(Cl)c1F + hydrogen chloride (Cl) | chlorination of the aromatic ring | -23.8 | -23.4 |
| Cc1cscc1N + chlorine (ClCl) ⇌ Cc1c(N)csc1Cl + hydrogen chloride (Cl) | chlorination of the aromatic ring | -26.4 | -26.1 |
| Cc1cscc1N + chlorine (ClCl) ⇌ Cc1csc(Cl)c1N + hydrogen chloride (Cl) | chlorination of the aromatic ring | -27.2 | -26.8 |
| Cc1cscc1N + nitric acid (O[N+](=O)[O-]) ⇌ Cc1c(N)csc1[N+](=O)[O-] + water (O) | nitration of the aromatic ring with nitric acid | -26.8 | -25.9 |
| Cc1cscc1N + chlorine (ClCl) ⇌ Nc1cscc1CCl + hydrogen chloride (Cl) | chlorination of a saturated carbon | -28.6 | -27.8 |